# Calculated conformers of COc1snc2c1CSC[C@@H]2Sc1nccc(S)c1C=O (gas phase, atoms numbered as in the SMILES, hydrogens last, ±0.1 kcal/mol)

conformer	shape	energy above the lowest (kcal/mol)
1	C1-O2-C3-S4 2°; C10-C11-S12-C13 74°; C11-S12-C13-N14 5°; C16-C17-S18-H32 -180°; C17-C19-C20-O21 0°	0.00
2	C1-O2-C3-S4 3°; C10-C11-S12-C13 -81°; C11-S12-C13-N14 19°; C16-C17-S18-H32 177°; C17-C19-C20-O21 11°	0.10
3	C1-O2-C3-S4 -3°; C10-C11-S12-C13 78°; C11-S12-C13-N14 0°; C16-C17-S18-H32 -180°; C17-C19-C20-O21 0°	0.35